**Calculated reaction energies (isolated molecules, 298.15 K, machine-learned potential, ±0.7 kcal/mol)**

reaction: ΔH (kcal/mol)
CC(=NO)P(C)C + hydrogen, [H][H] ⇌ CC(NO)P(C)C: -11.4
CC(=NO)P(C)C + methane, C ⇌ ethane, CC + CP(C)C=NO: 7.7
CC(=NO)P(C)C + chlorine, ClCl ⇌ CC(=NO)P(C)CCl + hydrogen chloride, Cl: -26.8
CC(=NO)P(C)C + chlorine, ClCl ⇌ CP(C)C(CCl)=NO + hydrogen chloride, Cl: -25.0
CC(=NO)S(C)(=O)=O + methane, C ⇌ ethane, CC + CS(=O)(=O)C=NO: 10.2
CC(=NO)S(C)(=O)=O + chlorine, ClCl ⇌ CS(=O)(=O)C(CCl)=NO + hydrogen chloride, Cl: -21.9
CC(=NO)S(C)(=O)=O + chlorine, ClCl ⇌ CC(=NO)S(=O)(=O)CCl + hydrogen chloride, Cl: -21.5
CC(=NO)S(C)(=O)=O + hydrogen, [H][H] ⇌ CC(NO)S(C)(=O)=O: -18.6
CC(=NO)c1ccc(C)cc1 + chlorine, ClCl ⇌ CC(=NO)c1ccc(C)cc1Cl + hydrogen chloride, Cl: -27.8
CC(=NO)c1ccc(C)cc1 + methane, C ⇌ ethane, CC + Cc1ccc(C=NO)cc1: 6.0
CC(=NO)c1ccc(C)cc1 + nitric acid, O[N+](=O)[O-] ⇌ CC(=NO)c1ccc(C)c([N+](=O)[O-])c1 + water, O: -28.9
CC(=NO)c1ccc(C)cc1 + hydrogen, [H][H] ⇌ Cc1ccc(C(C)NO)cc1: -11.2
CC(=NO)c1ccc(C)cc1 + chlorine, ClCl ⇌ CC(=NO)c1ccc(C)c(Cl)c1 + hydrogen chloride, Cl: -30.2
CC(=NO)c1ccc(C)cc1 + chlorine, ClCl ⇌ CC(=NO)c1ccc(CCl)cc1 + hydrogen chloride, Cl: -27.1
CC(=NO)c1ccc(C)cc1 + chlorine, ClCl ⇌ Cc1ccc(C(CCl)=NO)cc1 + hydrogen chloride, Cl: -25.2
CC(=NO)c1ccc(C)cc1 + nitric acid, O[N+](=O)[O-] ⇌ CC(=NO)c1ccc(C)cc1[N+](=O)[O-] + water, O: -26.9
CC(=NO)c1ccc(N)cc1 + chlorine, ClCl ⇌ CC(=NO)c1ccc(N)cc1Cl + hydrogen chloride, Cl: -27.7
CC(=NO)c1ccc(N)cc1 + nitric acid, O[N+](=O)[O-] ⇌ CC(=NO)c1ccc(N)cc1[N+](=O)[O-] + water, O: -26.9
CC(=NO)c1ccc(N)cc1 + methane, C ⇌ CC=NO + Cc1ccc(N)cc1: 8.2
CC(=NO)c1ccc(N)cc1 + chlorine, ClCl ⇌ CC(=NO)c1ccc(N)c(Cl)c1 + hydrogen chloride, Cl: -30.5
CC(=NO)c1ccc(N)cc1 + chlorine, ClCl ⇌ Nc1ccc(C(CCl)=NO)cc1 + hydrogen chloride, Cl: -25.4
CC(=NO)c1ccc(N)cc1 + nitric acid, O[N+](=O)[O-] ⇌ CC(=NO)c1ccc(N)c([N+](=O)[O-])c1 + water, O: -33.0
CC(=NO)c1ccc(N)cc1 + hydrogen, [H][H] ⇌ CC(NO)c1ccc(N)cc1: -10.8